# Computed conformers of N#Cc1cc(S(=O)(=O)C/C=N/O)c(C=O)nn1 (gas phase, atoms numbered as in the SMILES, hydrogens last, from a machine-learned potential, ±0.1 kcal/mol)

| conformer | shape | relative energy (kcal/mol) |
| --- | --- | --- |
| 1 | C4-C5-S6-O7 133°; C5-S6-C9-C10 61°; S6-C9-C10-N11 -102°; C10-N11-O12-H22 177°; C5-C13-C14-O15 -21° | 0.00 |
| 2 | C4-C5-S6-O7 2°; C5-S6-C9-C10 29°; S6-C9-C10-N11 96°; C10-N11-O12-H22 -179°; C5-C13-C14-O15 -25° | 2.07 |
| 3 | C4-C5-S6-O7 -5°; C5-S6-C9-C10 174°; S6-C9-C10-N11 113°; C10-N11-O12-H22 179°; C5-C13-C14-O15 26° | 2.43 |